Enthalpies of homolysis (computed, isolated molecules, 298.15 K, some bonds left out, from a machine-learned potential, ±0.6 kcal/mol):

**C#CC1(CO)CC2CNC(S(N)(=O)=O)CC21**

bond: radicals formed | enthalpy of homolysis (kcal/mol)
- C-H: [C]#CC1(CO)CC2CNC(S(N)(=O)=O)CC21 + [H] | 135.0
- C-C: [C]#C + NS(=O)(=O)C1CC2[C](CO)CC2CN1 | 124.3
- N-H: C#CC1(CO)CC2CNC(S([NH])(=O)=O)CC21 + [H] | 108.0
- O-H: C#CC1(C[O])CC2CNC(S(N)(=O)=O)CC21 + [H] | 107.0
- C-H: C#CC1(CO)[CH]C2CNC(S(N)(=O)=O)CC21 + [H] | 102.9
- C-H: C#CC1(CO)CC2CNC(S(N)(=O)=O)C[C]21 + [H] | 100.5
- C-H: C#CC1(CO)C[C]2CNC(S(N)(=O)=O)CC21 + [H] | 99.5
- N-H: C#CC1(CO)CC2C[N]C(S(N)(=O)=O)CC21 + [H] | 98.8
- C-O: C#CC1([CH2])CC2CNC(S(N)(=O)=O)CC21 + [OH] | 96.3
- C-H: C#CC1(CO)CC2CNC(S(N)(=O)=O)[CH]C21 + [H] | 95.2
- C-H: C#CC1([CH]O)CC2CNC(S(N)(=O)=O)CC21 + [H] | 94.4
- C-H: C#CC1(CO)CC2[CH]NC(S(N)(=O)=O)CC21 + [H] | 93.0
- C-H: C#CC1(CO)CC2CN[C](S(N)(=O)=O)CC21 + [H] | 89.2
- C-C: C#C[C]1CC2CNC(S(N)(=O)=O)CC12 + [CH2]O | 77.0
- N-S: C#CC1(CO)CC2CNC([S](=O)=O)CC21 + [NH2] | 72.1
- C-S: C#CC1(CO)CC2CN[CH]CC21 + N[S](=O)=O | 68.5

**NCCC=Cc1cccc(C(F)(F)F)c1**

- C-F: NCCC=Cc1cccc([C](F)F)c1 + [F] | 119.5
- C-C: [CH]=CCCN + FC(F)(F)c1c[c]ccc1 | 117.5
- C-H: NCCC=Cc1cc[c]c(C(F)(F)F)c1 + [H] | 114.5
- C-H: NCCC=Cc1[c]c(C(F)(F)F)ccc1 + [H] | 113.3
- C-H: NCCC=Cc1[c]ccc(C(F)(F)F)c1 + [H] | 113.3
- C-H: NCCC=Cc1c[c]cc(C(F)(F)F)c1 + [H] | 113.2
- C-C: NCCC=Cc1c[c]ccc1 + F[C](F)F | 110.5
- C-H: NCC[C]=Cc1cccc(C(F)(F)F)c1 + [H] | 107.7
- C-H: NCCC=[C]c1cccc(C(F)(F)F)c1 + [H] | 104.5
- C-C: [CH2]CN + [CH]=Cc1cccc(C(F)(F)F)c1 | 102.1
- N-H: [NH]CCC=Cc1cccc(C(F)(F)F)c1 + [H] | 100.2
- C-H: N[CH]CC=Cc1cccc(C(F)(F)F)c1 + [H] | 91.7
- C-N: [NH2] + [CH2]CC=Cc1cccc(C(F)(F)F)c1 | 86.5
- C-H: NC[CH]C=Cc1cccc(C(F)(F)F)c1 + [H] | 82.5
- C-C: [CH2]N + [CH2]C=Cc1cccc(C(F)(F)F)c1 | 64.1

**C#Cc1cc(C(=O)O)nc(C#N)n1**

- C-H: [C]#Cc1cc(C(=O)O)nc(C#N)n1 + [H] | 134.7
- C-C: [C]#C + N#Cc1n[c]cc(C(=O)O)n1 | 133.8
- C-C: C#Cc1cc(C(=O)O)n[c]n1 + [C]#N | 123.9
- C-H: C#Cc1[c]c(C(=O)O)nc(C#N)n1 + [H] | 118.5
- O-H: C#Cc1cc(C([O])=O)nc(C#N)n1 + [H] | 113.6
- C-O: C#Cc1cc([C]=O)nc(C#N)n1 + [OH] | 112.8
- C-C: C#Cc1c[c]nc(C#N)n1 + O=[C]O | 99.8

**COC(=O)COC(=O)C(N)C1CC1**

- C-H: COC(=O)COC(=O)C(N)C1[CH]C1 + [H] | 109.0
- C-H: COC(=O)COC(=O)C(N)[C]1CC1 + [H] | 108.0
- C-O: COC(=O)C[O] + NC([C]=O)C1CC1 | 101.8
- N-H: COC(=O)COC(=O)C([NH])C1CC1 + [H] | 101.2
- C-O: C[O] + NC(C(=O)OC[C]=O)C1CC1 | 100.5
- C-H: [CH2]OC(=O)COC(=O)C(N)C1CC1 + [H] | 99.9
- C-H: COC(=O)[CH]OC(=O)C(N)C1CC1 + [H] | 94.1
- C-C: CO[C]=O + [CH2]OC(=O)C(N)C1CC1 | 91.3
- C-O: [CH3] + NC(C(=O)OCC([O])=O)C1CC1 | 89.6
- C-C: COC(=O)CO[C]=O + N[CH]C1CC1 | 87.3
- C-C: COC(=O)COC(=O)[CH]N + [CH]1CC1 | 79.7
- C-H: COC(=O)COC(=O)[C](N)C1CC1 + [H] | 79.3
- C-N: COC(=O)COC(=O)[CH]C1CC1 + [NH2] | 77.0

**N#CC(N)(CCO)CC1CC1**

- C-C: [C]#N + N[C](CCO)CC1CC1 | 110.7
- C-H: N#CC(N)(CCO)CC1[CH]C1 + [H] | 109.0
- O-H: N#CC(N)(CC[O])CC1CC1 + [H] | 105.7
- C-H: N#CC(N)(CCO)C[C]1CC1 + [H] | 105.6
- N-H: N#CC([NH])(CCO)CC1CC1 + [H] | 103.1
- C-H: N#CC(N)([CH]CO)CC1CC1 + [H] | 101.5
- C-C: [CH2]C(N)(C#N)CCO + [CH]1CC1 | 100.4
- C-H: N#CC(N)([CH]C1CC1)CCO + [H] | 97.2
- C-O: [CH2]CC(N)(C#N)CC1CC1 + [OH] | 94.1
- C-H: N#CC(N)(C[CH]O)CC1CC1 + [H] | 91.9
- C-C: [CH2]C(N)(C#N)CC1CC1 + [CH2]O | 88.6
- C-N: N#C[C](CCO)CC1CC1 + [NH2] | 79.0
- C-C: N#C[C](N)CC1CC1 + [CH2]CO | 74.9
- C-C: N#C[C](N)CCO + [CH2]C1CC1 | 71.4

**C=Cc1ccc(C2CC2)cn1**

- C-C: C=Cc1cc[c]cn1 + [CH]1CC1 | 113.8
- C-C: [CH]=C + [c]1ccc(C2CC2)cn1 | 112.8
- C-H: C=Cc1[c]cc(C2CC2)cn1 + [H] | 112.6
- C-H: C=Cc1c[c]c(C2CC2)cn1 + [H] | 111.5
- C-H: [CH]=Cc1ccc(C2CC2)cn1 + [H] | 111.3
- C-H: C=Cc1ccc(C2[CH]C2)cn1 + [H] | 108.3
- C-H: C=Cc1ccc(C2CC2)[c]n1 + [H] | 105.5
- C-H: C=Cc1ccc([C]2CC2)cn1 + [H] | 96.5

**c1ccc(OCOCOCc2cccs2)cc1**

- C-H: [c]1ccc(COCOCOc2ccccc2)s1 + [H] | 117.6
- C-H: [c]1ccsc1COCOCOc1ccccc1 + [H] | 116.0
- C-H: [c]1csc(COCOCOc2ccccc2)c1 + [H] | 115.1
- C-H: [c]1ccc(OCOCOCc2cccs2)cc1 + [H] | 113.6
- C-H: [c]1ccccc1OCOCOCc1cccs1 + [H] | 112.9
- C-H: [c]1cccc(OCOCOCc2cccs2)c1 + [H] | 111.9
- C-C: [CH2]OCOCOc1ccccc1 + [c]1cccs1 | 104.5
- C-O: [c]1ccccc1 + [O]COCOCc1cccs1 | 100.4
- C-H: [CH](OCOCc1cccs1)Oc1ccccc1 + [H] | 98.4
- C-H: [CH](OCOc1ccccc1)OCc1cccs1 + [H] | 95.9
- C-O: [CH2]OCOc1ccccc1 + [O]Cc1cccs1 | 90.2
- C-O: [O]COc1ccccc1 + [CH2]OCc1cccs1 | 88.4
- C-O: [CH2]Oc1ccccc1 + [O]COCc1cccs1 | 87.1
- C-H: [CH](OCOCOc1ccccc1)c1cccs1 + [H] | 82.3
- C-O: [O]COCOc1ccccc1 + [CH2]c1cccs1 | 68.9
- C-O: [O]c1ccccc1 + [CH2]OCOCc1cccs1 | 68.6